Computed electron affinities of radicals (gas phase, 298.15 K, ±2 kJ/mol):

radical: anion; electron affinity (kJ/mol)
CSc1cccc(N[CH]C#N)c1: CSc1cccc(N[CH-]C#N)c1; 149
CC[C](NC(=O)c1ccccc1)C(C)=O: CC[C-](NC(=O)c1ccccc1)C(C)=O; 176
CC(=O)[CH]CC(C)C(F)(F)F: CC(=O)[CH-]CC(C)C(F)(F)F; 202
[CH2]C(=O)CCC(C)C(F)(F)F: [CH2-]C(=O)CCC(C)C(F)(F)F; 211
[O]CCC=NCCl: [O-]CCC=NCCl; 231
CSc1cccc([N]CC#N)c1: CSc1cccc([N-]CC#N)c1; 235
[CH2]C(=O)C(CC)NC(=O)c1ccccc1: [CH2-]C(=O)C(CC)NC(=O)c1ccccc1; 240
[CH2]S(=O)(=O)c1ccns1: [CH2-]S(=O)(=O)c1ccns1; 268
N=C([O])CCN: N=C([O-])CCN; 290
CCC([N]C(=O)c1ccccc1)C(C)=O: CCC([N-]C(=O)c1ccccc1)C(C)=O; 321